**Isomers (computed, gas phase, 298.15 K)**

C8H11ClO3 (±2 kJ/mol)

| isomer | relative enthalpy (kJ/mol) |
| --- | --- |
| C=C[C@H](CCl)O/C=C\CC(=O)O | 80.2 |
| CC(=O)CCC(=O)C(=O)CCCl | 0.0 |

C18H28N2 (±1.3 kJ/mol)

| isomer | relative enthalpy (kJ/mol) |
| --- | --- |
| CN(c1ccccc1)[C@H]1CCC[C@]2(C)NCCCC[C@@H]12 | 27.5 |
| CN(c1ccccc1)[C@H]1CCC[C@@]2(C)NCCCC[C@@H]12 | 12.2 |
| CN(c1ccccc1)[C@H]1CCC[C@]2(C)NCCCC[C@H]12 | 5.3 |
| CN(c1ccccc1)[C@H]1CCC[C@@]2(C)NCCCC[C@H]12 | 0.0 |

C17H28N2O2Si (±1.3 kJ/mol)

| isomer | relative enthalpy (kJ/mol) |
| --- | --- |
| CC[Si](C)(C)N1COC[C@H](/C=N\c2cccc(CCO)c2)C1 | 1.9 |
| CC[Si](C)(C)N1COC[C@H](/C=N/c2cccc(CCO)c2)C1 | 0.0 |

C5H11NO3S2 (±0.9 kJ/mol)

| isomer | relative enthalpy (kJ/mol) |
| --- | --- |
| C/N=C(/CS(C)(=O)=O)[S@](C)=O | 4.7 |
| C/N=C(\CS(C)(=O)=O)[S@](C)=O | 0.0 |

C12H11NO2S (±3 kJ/mol)

| isomer | relative enthalpy (kJ/mol) |
| --- | --- |
| O=C(Cc1ccncc1)SCc1ccco1 | 89.6 |
| CS(=O)(=O)c1cc(-c2ccccc2)ccn1 | 57.9 |
| CC(=O)Nc1ccc(Oc2ccccc2)s1 | 57.7 |
| CC(=O)Oc1csc(Cc2ccccc2)n1 | 0.0 |

C7H7N7O (±3 kJ/mol)

| isomer | relative enthalpy (kJ/mol) |
| --- | --- |
| C=Cc1nnnn1CC(=O)n1cnnc1 | 340.8 |
| Cn1ncnc1C(=O)Nc1ccnnn1 | 230.5 |
| NC(=O)NNc1cnnc2nccnc12 | 209.5 |
| O=C(Nc1cncnc1)Nc1cn[nH]n1 | 121.4 |
| O=C(Nc1cn[nH]n1)Nc1ncccn1 | 67.7 |
| O=C(Nc1ccncn1)Nc1ncn[nH]1 | 0.0 |

C6H13NSi (±0.8 kJ/mol)

| isomer | relative enthalpy (kJ/mol) |
| --- | --- |
| NC/C=C(/[SiH3])C1CC1 | 2.7 |
| NC/C=C(\[SiH3])C1CC1 | 0.0 |

C7H9NO (±0.8 kJ/mol)

| isomer | relative enthalpy (kJ/mol) |
| --- | --- |
| C#CC/C(CC=O)=N/C | 0.2 |
| C#CC/C(CC=O)=N\C | 0.0 |